## Bond strengths (computed, gas phase, 298.15 K, machine-learned potential, ±0.5 kcal/mol)

### CN(C=CF)CP(C)C

bond	radicals formed	bond dissociation enthalpy (kcal/mol)
C-N	methyl radical, [CH3] + CP(C)C[N]C=CF	62.9
C-N	C[N]CP(C)C + [CH]=CF	92.9
C-F	[CH]=CN(C)CP(C)C + fluorine atom, [F]	121.1
C-N	C[N]C=CF + [CH2]P(C)C	59.6
C-P	[CH2]N(C)C=CF + C[P]C	62.7
C-P	C[P]CN(C)C=CF + methyl radical, [CH3]	75.0
C-H	[CH2]N(C=CF)CP(C)C + hydrogen atom, [H]	91.4
C-H	CN([C]=CF)CP(C)C + hydrogen atom, [H]	103.5
C-H	CN(C=[C]F)CP(C)C + hydrogen atom, [H]	113.4
C-H	CN([CH]P(C)C)C=CF + hydrogen atom, [H]	87.2
C-H	[CH2]P(C)CN(C)C=CF + hydrogen atom, [H]	98.4

### CNC(=O)CC1CO1

bond	radicals formed	bond dissociation enthalpy (kcal/mol)
C-N	methyl radical, [CH3] + [NH]C(=O)CC1CO1	96.9
C-N	C[NH] + O=[C]CC1CO1	98.8
C-C	CN[C]=O + [CH2]C1CO1	86.8
C-C	[CH2]C(=O)NC + [CH]1CO1	94.1
C-H	[CH2]NC(=O)CC1CO1 + hydrogen atom, [H]	93.4
N-H	C[N]C(=O)CC1CO1 + hydrogen atom, [H]	109.2
C-H	CNC(=O)[CH]C1CO1 + hydrogen atom, [H]	94.2
C-H	CNC(=O)C[C]1CO1 + hydrogen atom, [H]	102.7
C-H	CNC(=O)CC1[CH]O1 + hydrogen atom, [H]	104.3